## Proton affinities of COCCOC(C)=O (calculated, isolated molecules, 298.15 K, machine-learned potential, ±0.02 eV)

ion formed	atom	proton affinity (eV)
COCCOC(C)=[OH+]	O	9.202
COCC[OH+]C(C)=O	O	8.124